## Bond dissociation enthalpy by substituent, calculated (gas phase, 298.15 K, ±0.5 kcal/mol)

substituent	molecule	product	bond dissociation enthalpy (kcal/mol)
vinyl	C=CCCC(C)OO	[CH2]C=C + [CH2]C(C)OO	75.6
phenyl	CC(CCc1ccccc1)OO	[CH2]C(C)OO + [CH2]c1ccccc1	79.1
methyl	CCCC(C)OO	[CH2]C + [CH2]C(C)OO	89.5
tert-butyl	CC(CCC(C)(C)C)OO	[CH2]C(C)OO + [CH2]C(C)(C)C	89.7
H	CCC(C)OO	[CH3] + [CH2]C(C)OO	90.4
nitro	CC(CC[N+](=O)[O-])OO	[CH2]C(C)OO + [CH2][N+](=O)[O-]	93.2
methylsulfonyl	CC(CCS(C)(=O)=O)OO	[CH2]C(C)OO + [CH2]S(C)(=O)=O	97.2